## Bonds broken and formed (computed, gas phase, 298.15 K, bond dissociation enthalpies in kcal/mol, from a machine-learned potential, ±0.5 kcal/mol)

CC(C)CCCCN(C)C + BrBr -> CN(C)CCCBr + CC(C)CBr: ΔH -9.5 kcal/mol
  broken: C-C in CC(C)CCCCN(C)C 88.3, Br-Br in BrBr 46.0
  formed: C-Br in CN(C)CCCBr 72.0, C-Br in CC(C)CBr 71.8

CC(=O)C(N)C(=O)NCCN + C -> CNC(=O)C(N)C(C)=O + CCN: ΔH 5.6 kcal/mol
  broken: N-C in CC(=O)C(N)C(=O)NCCN 100.6, C-H in C 104.7
  formed: N-C in CNC(=O)C(N)C(C)=O 98.0, C-H in CCN 101.7